Bond strengths (calculated, isolated molecules, 298.15 K, some bonds left out, from a machine-learned potential, ±0.4 kcal/mol)

CCC=CN(C)C

bond,radicals formed,bond dissociation enthalpy (kcal/mol)
C-C,[CH3] + [CH2]C=CN(C)C,72.9
C-C,[CH2]C + [CH]=CN(C)C,100.4
C-N,[CH]=CCC + C[N]C,95.2
C-N,CCC=C[N]C + [CH3],66.7
C-H,[CH2]CC=CN(C)C + [H],101.4
C-H,C[CH]C=CN(C)C + [H],83.1
C-H,CC[C]=CN(C)C + [H],109.5
C-H,CCC=[C]N(C)C + [H],106.4
C-H,[CH2]N(C)C=CCC + [H],90.8

CCC=COC

bond,radicals formed,bond dissociation enthalpy (kcal/mol)
C-C,[CH3] + [CH2]C=COC,74.3
C-C,[CH2]C + [CH]=COC,100.6
C-O,[CH]=CCC + C[O],100.5
C-O,CCC=C[O] + [CH3],60.2
C-H,[CH2]CC=COC + [H],101.5
C-H,C[CH]C=COC + [H],85.2
C-H,CC[C]=COC + [H],109.7
C-H,CCC=[C]OC + [H],109.7
C-H,[CH2]OC=CCC + [H],97.9

CCC=CON=O

bond,radicals formed,bond dissociation enthalpy (kcal/mol)
C-C,[CH3] + [CH2]C=CON=O,73.9
C-C,[CH2]C + [CH]=CON=O,103.2
C-O,[CH]=CCC + [O]N=O,72.6
N-O,CCC=C[O] + [N]=O,15.9
C-H,[CH2]CC=CON=O + [H],101.7
C-H,C[CH]C=CON=O + [H],84.4
C-H,CC[C]=CON=O + [H],111.1

CCC=COS(C)(=O)=O

bond,radicals formed,bond dissociation enthalpy (kcal/mol)
C-C,[CH3] + [CH2]C=COS(C)(=O)=O,75.5
C-C,[CH2]C + [CH]=COS(C)(=O)=O,104.3
C-O,[CH]=CCC + CS([O])(=O)=O,99.7
O-S,CCC=C[O] + C[S](=O)=O,54.7
C-S,CCC=CO[S](=O)=O + [CH3],78.5
C-H,[CH2]CC=COS(C)(=O)=O + [H],101.8
C-H,C[CH]C=COS(C)(=O)=O + [H],85.2
C-H,CC[C]=COS(C)(=O)=O + [H],111.2
C-H,CCC=[C]OS(C)(=O)=O + [H],112.9
C-H,[CH2]S(=O)(=O)OC=CCC + [H],104.9